Calculated conformers (gas phase, atoms numbered as in the SMILES, hydrogens last, machine-learned potential, ±0.004 eV)

CN(C)[C@@H]1CCC[C@H]2OCCC[C@@H]2CC1

conformer: shape, ΔE (eV)
1: C1-N2-C4-C5 71°; C7 on C8 equatorial; C14 on C13 equatorial, 0.000
2: C1-N2-C4-C5 74°; C7 on C8 equatorial; C14 on C13 equatorial, 0.038
3: C1-N2-C4-C5 -164°; C7 on C8 equatorial; C14 on C13 equatorial, 0.049
4: C1-N2-C4-C5 180°; C7 on C8 equatorial; C14 on C13 equatorial, 0.270
5: C1-N2-C4-C5 38°; C7 on C8 equatorial; C14 on C13 equatorial, 0.296

CN(C)[C@@H]1CCC[C@H]2OCCC[C@H]2CC1

1: C1-N2-C4-C5 -45°; C7 on C8 equatorial; C14 on C13 axial, 0.000
2: C1-N2-C4-C5 54°; C7 on C8 axial; C14 on C13 equatorial, 0.057
3: C1-N2-C4-C5 -79°; C7 on C8 axial; C14 on C13 equatorial, 0.152
4: C1-N2-C4-C5 -58°, 0.209